Weakest bonds, computed (gas phase, 298.15 K, machine-learned potential, ±0.5 kcal/mol)

| molecule | weakest bond | bond dissociation enthalpy (kcal/mol) |
| --- | --- | --- |
| O=C(CCCO)OO | O-O | 46.3 |
| CC(=O)OCCCO[N+](=O)[O-] | N-O | 41.5 |
| COOCCO | O-O | 38.7 |
| COOC(=O)CCCl | O-O | 38.0 |
| COOC1CCCC(C(N)=O)C1 | O-O | 39.6 |
| CC(C)(C)CCOO | O-O | 43.8 |
| COCC=CCOO | O-O | 45.3 |
| COOCC(O)CC#N | O-O | 39.4 |
| COCC(C)N[N+](=O)[O-] | N-N | 51.7 |